## Geometry, computed (gas phase, Å, at the energy minimum)

### C[Si](C)(C)[C@@H]1NC(=O)[C@@H]1[C@H]1CO1, C8H15NO2Si

27
C8H15NO2Si
H -0.667 -1.969 -1.295
H 3.617 -1.646 1.263
C 0.069 1.097 -0.475
O 1.760 -0.713 1.720
H 3.679 0.178 1.488
H -3.735 -0.004 -0.494
H -2.742 0.387 -1.891
H -3.044 1.609 -0.653
H -0.640 -0.078 2.476
C -1.542 0.230 1.946
H 2.106 1.593 0.285
H -1.733 1.279 2.179
Si -1.336 -0.030 0.114
C -2.851 0.548 -0.817
N 0.380 1.071 -1.924
H -2.380 -0.353 2.330
H -1.965 -2.383 -0.180
H -0.161 1.314 -2.738
C 3.101 -0.696 1.214
C 1.586 0.795 -0.242
O 2.634 0.803 -2.559
H -0.311 -2.270 0.415
C -1.030 -1.829 -0.275
C 1.965 -0.539 0.312
H 1.672 -1.398 -0.281
H -0.156 2.116 -0.142
C 1.724 0.887 -1.777

Rotational constants (GHz): 1.034, 0.685, 0.490

### CC[C@@H](CC#N)N=O, C5H8N2O

16
C5H8N2O
C -0.228 1.010 -0.583
H -0.731 -2.140 0.877
H 0.795 -1.290 0.780
H 1.597 2.150 -0.689
C -0.170 -1.414 0.291
O -0.703 -0.156 2.497
H -0.842 1.907 -0.507
H -1.921 -0.233 -0.174
N -1.172 0.483 1.588
N 0.196 -2.327 -2.133
H 1.858 0.461 -0.297
C 0.041 -1.942 -1.054
C -0.916 -0.087 0.231
H -0.232 0.704 -1.629
H 1.233 1.567 0.930
C 1.195 1.309 -0.128

Rotational constants (GHz): 2.933, 1.508, 1.161

### c1[nH]nc2c1OCO[C@@H]2CCC[C@@H]1CS[C@@H]2CC[C@H]12, C14H20N2O2S

39
C14H20N2O2S
C -0.578 -4.287 -2.026
H 0.656 -0.827 -0.557
H 1.626 1.408 -1.313
H 1.419 -1.814 1.611
C 0.401 -1.437 1.489
H 2.320 0.393 0.857
H 0.099 -0.997 2.442
H 2.251 3.272 1.007
C 0.369 -0.377 0.397
C -0.008 2.551 -0.571
C 1.331 1.859 -0.360
H -0.946 -4.702 -2.946
N 0.744 -4.263 -1.708
O -1.847 -2.165 1.108
C 0.173 3.936 -1.253
H -0.653 -0.012 0.284
C 1.306 0.780 0.716
H 1.505 -4.615 -2.256
H -1.580 2.845 1.018
H -0.720 1.919 -1.100
C -1.205 -3.690 -0.958
C -0.491 -2.631 1.219
C -2.712 -3.149 0.638
H -0.410 5.483 0.267
H 0.043 3.371 1.479
S 1.934 4.357 -1.135
H -2.573 -4.079 1.202
C 2.331 2.967 -0.037
H -1.764 4.715 -0.588
C -0.760 4.562 -0.193
H -3.723 -2.773 0.732
H -0.129 4.039 -2.292
H 1.014 1.233 1.669
C -0.650 3.268 0.645
H -0.434 -3.324 2.067
C -0.186 -3.344 -0.058
H 3.358 2.662 -0.228
O -2.522 -3.435 -0.744
N 1.009 -3.699 -0.519

Rotational constants (GHz): 0.705, 0.145, 0.137

### c1[nH]nc2c1OCO[C@@H]2CCC[C@@H]1CS[C@H]2CC[C@@H]12, C14H20N2O2S

39
C14H20N2O2S
C -1.362 0.524 0.379
H -2.651 -0.875 -0.640
H 2.743 1.127 -2.617
C -0.293 0.860 -2.448
C 1.072 -0.970 1.431
H 1.857 -2.951 2.002
C -1.615 0.238 -2.134
H -0.694 -2.181 1.245
H -1.887 -0.492 -2.905
C 2.161 -2.072 1.434
O -2.580 1.303 -2.161
H -3.292 2.791 -3.304
C 1.136 2.431 -3.085
H 3.606 -1.560 3.104
C -0.206 2.164 -2.957
N 0.913 0.329 -2.266
H 1.102 -0.400 0.503
H 2.527 -2.390 0.461
H -0.937 -1.239 -0.798
O -1.285 2.944 -3.223
C -0.339 -1.341 1.850
H 3.773 -0.592 1.622
H 1.964 0.815 2.543
S 0.962 -0.686 4.115
H -0.411 1.027 0.190
C -0.229 -1.803 3.306
H -2.321 -0.543 1.982
C -1.322 -0.171 1.736
H -1.068 0.565 2.504
C -2.444 2.118 -3.280
N 1.756 1.299 -2.656
H -2.384 1.509 -4.190
C 1.839 -0.265 2.583
C -1.664 -0.426 -0.772
H 0.122 -2.831 3.376
H -1.179 -1.726 3.834
H -2.120 1.307 0.402
C 3.073 -1.134 2.258
H 1.677 3.295 -3.424

Rotational constants (GHz): 0.693, 0.186, 0.162

### c1[nH]nc2c1OCO[C@@H]2CCC[C@@H]1CS[C@H]2CC[C@H]12, C14H20N2O2S

39
C14H20N2O2S
H 2.122 -2.849 -1.305
C 0.140 2.364 0.536
H -0.775 -1.824 1.901
H -1.316 -2.963 -2.393
C -2.503 0.207 2.415
H 0.657 1.690 -0.145
H 0.450 1.564 -3.533
H 1.428 -3.038 1.073
H 0.368 -2.854 -3.033
H -0.492 0.323 3.204
C -0.957 0.293 2.215
H -0.796 -0.898 0.428
S -3.401 1.229 1.140
H 1.474 -0.985 2.465
C -1.155 2.933 -0.131
H -1.171 2.395 2.198
C -0.407 -0.900 1.445
H 0.844 3.069 0.973
H -2.791 0.594 3.390
C -0.831 1.626 1.497
C -0.363 -2.453 -2.320
H -2.848 -0.822 2.334
H 2.828 -2.023 0.759
C 0.509 -0.373 -2.397
C 1.743 -2.079 0.655
C 0.906 0.858 -2.864
H -1.516 3.811 0.401
H 2.697 1.884 -2.375
C 1.444 -2.126 -0.835
H -1.580 0.855 -0.360
C 1.531 -0.810 -1.540
N 2.113 1.076 -2.277
C -1.830 1.634 0.363
C 1.118 -0.923 1.433
O -0.613 -1.092 -2.662
H -1.146 3.113 -1.203
N 2.517 0.080 -1.471
O 0.097 -2.601 -1.016
H 1.502 0.017 1.035

Rotational constants (GHz): 0.519, 0.277, 0.251

### C#CCOC(=O)NCN, C5H8N2O2

17
C5H8N2O2
C -2.141 0.948 0.111
H -3.128 0.100 3.603
C 0.007 0.051 -0.151
O -1.309 -0.063 -0.464
H 2.656 -0.124 -2.280
H 2.474 -2.020 -0.813
H -3.020 0.989 -0.526
C 2.155 -1.022 -0.522
O 0.486 0.976 0.465
N 2.874 -0.044 -1.297
N 0.703 -0.999 -0.635
C -2.524 0.617 1.482
C -2.849 0.340 2.607
H 2.614 0.885 -0.993
H 2.409 -0.871 0.524
H -1.623 1.904 0.088
H 0.214 -1.668 -1.200

Rotational constants (GHz): 4.547, 0.766, 0.754